Proton affinities, computed (isolated molecules, 298.15 K, ±0.5 kcal/mol)

CSc1cccnc1C#N:

| ion formed | atom | proton affinity (kcal/mol) |
| --- | --- | --- |
| CSc1ccc[nH+]c1C#N | N | 213.8 |
| CSc1cccnc1C#[NH+] | N | 196.8 |
| C[SH+]c1cccnc1C#N | S | 191.0 |

O=C(OCCc1ccccc1)C(O)C1CC1:

| ion formed | atom | proton affinity (kcal/mol) |
| --- | --- | --- |
| OC(C(=[OH+])OCCc1ccccc1)C1CC1 | O | 208.6 |
| O=C(OCCc1ccccc1)C([OH2+])C1CC1 | O | 200.3 |
| O=C([OH+]CCc1ccccc1)C(O)C1CC1 | O | 193.3 |

O=C(O)C=CC(=O)OCOc1ccccc1:

| ion formed | atom | proton affinity (kcal/mol) |
| --- | --- | --- |
| O=C(O)C=CC(=[OH+])OCOc1ccccc1 | O | 200.9 |
| O=C(O)C=CC(=O)OC[OH+]c1ccccc1 | O | 199.9 |

CCOc1cccc(CO)c1:

| ion formed | atom | proton affinity (kcal/mol) |
| --- | --- | --- |
| CC[OH+]c1cccc(CO)c1 | O | 194.6 |
| CCOc1cccc(C[OH2+])c1 | O | 193.7 |

CCC(O)C(=O)OCN:

| ion formed | atom | proton affinity (kcal/mol) |
| --- | --- | --- |
| CCC(O)C(=O)OC[NH3+] | N | 207.3 |

CC(C)(C)C(Cl)Cc1ccncc1:

| ion formed | atom | proton affinity (kcal/mol) |
| --- | --- | --- |
| CC(C)(C)C(Cl)Cc1cc[nH+]cc1 | N | 228.3 |

NC1C(S)CSC1(N)O:

| ion formed | atom | proton affinity (kcal/mol) |
| --- | --- | --- |
| NC1(O)SCC(S)C1[NH3+] | N | 223.1 |
| NC1C(S)CSC1([NH3+])O | N | 222.4 |

NCc1cc(C(=O)O)no1:

| ion formed | atom | proton affinity (kcal/mol) |
| --- | --- | --- |
| [NH3+]Cc1cc(C(=O)O)no1 | N | 208.3 |
| NCc1cc(C(=O)O)[nH+]o1 | N | 206.4 |
| NCc1cc(C(O)=[OH+])no1 | O | 195.9 |
| NCc1cc(C(=O)[OH2+])no1 | O | 177.0 |